Conformers of c1ccc(C[C@@H]2N[C@@H]3CC[C@@H]3CS2)cc1, computed (isolated molecules, atoms numbered as in the SMILES, hydrogens last, ±0.4 kJ/mol):

conformer,shape,energy above the lowest (kJ/mol)
1,C3-C4-C5-C6 88°; C4-C5-C6-N7 58°,0.00
2,C3-C4-C5-C6 90°; C4-C5-C6-N7 56°,0.72
3,C3-C4-C5-C6 79°; C4-C5-C6-N7 -176°,2.99
4,C3-C4-C5-C6 103°; C4-C5-C6-N7 -65°,7.69
5,C3-C4-C5-C6 -99°; C4-C5-C6-N7 -170°,8.40